Computed reaction energies (isolated molecules, 298.15 K, from a machine-learned potential, ±0.03 eV)

reaction	ΔH (eV)	Gibbs energy of reaction (eV)
FC(F)C=CC=Cc1ccc(Cl)cc1 + ethylene (C=C) → FC(F)C1C=CC(c2ccc(Cl)cc2)CC1	-1.657	-1.022
FC(F)C=CC=Cc1ccc(Cl)cc1 + hydrogen chloride (Cl) → FC(F)CC(Cl)C=Cc1ccc(Cl)cc1	-0.508	-0.032
FC(F)C=CC=Cc1cccs1 + methane (C) → 2-vinylthiophene (C=Cc1cccs1) + CC=CC(F)F	0.390	0.283
FC(F)C=CC=Cc1cccs1 + chlorine (ClCl) → FC(F)(Cl)C=CC=Cc1cccs1 + hydrogen chloride (Cl)	-1.281	-1.234
FCC=CC=COC(F)(F)F + hydrogen ([H][H]) → FCC=CCCOC(F)(F)F	-1.118	-0.736
FCC=CC=COC(F)(F)F + 1,3-butadiene (C=CC=C) → FCC1CC=CCC1C=COC(F)(F)F	-1.591	-0.918
N#CC=CC=CB(O)O + bromine (BrBr) → N#CC(Br)C(Br)C=CB(O)O	-0.697	-0.195
N#CC=CC=CB(O)O + hydrogen bromide (Br) → N#CCC(Br)C=CB(O)O	-0.457	0.011
N#CC=CC=CC=O + hydrogen bromide (Br) → N#CC(Br)CC=CC=O	-0.243	0.212
N#CC=CC=CC=O + hydrogen ([H][H]) → N#CC=CC=CCO	-0.657	-0.290
N#CC=CC=CCN + hydrogen ([H][H]) → N#CC=CCCCN	-1.052	-0.684
N#CC=CC=CCN + methane (C) → CC=CC=CC#N + methylamine (CN)	0.172	0.082
N#CC=CC=CN + 1,3-butadiene (C=CC=C) → N#CC=CC1CC=CCC1N	-1.273	-0.647
N#CC=CC=CN + methane (C) → C=CN + CC=CC#N	0.463	0.373
N#CCC=CC=CC1CO1 + hydrogen ([H][H]) → N#CCCCC=CC1CO1	-1.100	-0.702
N#CCC=CC=CC1CO1 + hydrogen chloride (Cl) → N#CCC(Cl)CC=CC1CO1	-0.466	0.024